Bond dissociation enthalpies of NC(F)C(=O)NCO (computed, gas phase, 298.15 K, from a machine-learned potential, ±0.5 kcal/mol)

bond	radicals formed	bond dissociation enthalpy (kcal/mol)
N-H	NC(F)C(=O)[N]CO + hydrogen atom ([H])	110.2
O-H	NC(F)C(=O)NC[O] + hydrogen atom ([H])	107.8
C-F	N[CH]C(=O)NCO + fluorine atom ([F])	102.8
N-H	[NH]C(F)C(=O)NCO + hydrogen atom ([H])	102.4
C-N	NC(F)[C]=O + [NH]CO	99.7
C-N	[NH]C(=O)C(N)F + [CH2]O	99.5
C-H	NC(F)C(=O)N[CH]O + hydrogen atom ([H])	92.7
C-O	[CH2]NC(=O)C(N)F + hydroxyl radical ([OH])	92.5
C-N	amino radical ([NH2]) + O=C([CH]F)NCO	88.2
C-H	N[C](F)C(=O)NCO + hydrogen atom ([H])	87.7
C-C	N[CH]F + O=[C]NCO	86.8